Computed positions (Å) and forces (eV/Å, ±0.009), one bond to hydrogen stretched or pressed. Atoms in the order of the SMILES, hydrogens last

| molecule | bond | relaxed length (Å) | length (Å) | force on H, away from its neighbour (eV/Å) | energy above the relaxed shape (eV) |
| --- | --- | --- | --- | --- | --- |
| N#C[C@H]1CC[C@@H](C(N)=O)C1=O | C4–H14 | 1.09 | 1.30 | -3.93 | 0.53 |
| C=C(C)[C@@H]1C=C[C@@H](COC)C=C1 | C3–H16 | 1.09 | 1.30 | -3.99 | 0.53 |
| CS(=O)(=O)CNC(=O)CCO | C5–H15 | 1.08 | 1.00 | 3.79 | 0.15 |
| C#CCC(O)(O)CC(N)=O | O5–H14 | 0.96 | 1.15 | -5.09 | 0.61 |
| COCc1cccc(B(O)O)c1 | O10–H21 | 0.96 | 1.05 | -3.67 | 0.20 |
| CC(=O)O[C@H](C=O)/C=C\C1CCC1 | C1–H15 | 1.09 | 1.00 | 3.82 | 0.15 |

N#C[C@H]1CC[C@@H](C(N)=O)C1=O

{"atoms": ["N", "C", "C", "C", "C", "C", "C", "N", "O", "C", "O", "H", "H", "H", "H", "H", "H", "H", "H"],
 "positions": [[-3.0, 0.73, 2.19], [-1.94, 0.36, 1.9], [-0.63, -0.14, 1.52], [-0.62, -1.41, 0.67], [0.78, -1.38, 0.03], [0.99, 0.09, -0.34], [0.51, 0.4, -1.76], [0.53, 1.72, -2.07], [0.18, -0.47, -2.54], [0.17, 0.87, 0.68], [0.13, 2.07, 0.79], [-0.04, -0.3, 2.43], [-0.81, -2.3, 1.25], [-1.53, -1.32, -0.26], [1.53, -1.69, 0.76], [0.84, -2.02, -0.84], [2.03, 0.42, -0.27], [0.13, 1.99, -2.95], [0.6, 2.4, -1.34]],
 "forces": [[0.06, -0.02, -0.01], [-0.05, 0.02, 0.02], [-0.14, 0.01, -0.11], [-2.29, 0.29, -2.45], [-0.18, 0.03, -0.16], [-0.03, -0.02, 0.02], [-0.03, -0.06, -0.02], [0.0, 0.03, -0.02], [0.03, 0.03, 0.02], [0.02, -0.03, -0.05], [0.0, 0.02, 0.01], [0.01, -0.03, -0.01], [-0.15, -0.02, -0.12], [2.74, -0.25, 2.81], [-0.01, -0.01, 0.05], [0.01, 0.01, 0.01], [0.02, 0.01, 0.0], [0.01, 0.0, 0.01], [0.0, 0.0, 0.0]]}

C=C(C)[C@@H]1C=C[C@@H](COC)C=C1

{"atoms": ["C", "C", "C", "C", "C", "C", "C", "C", "O", "C", "C", "C", "H", "H", "H", "H", "H", "H", "H", "H", "H", "H", "H", "H", "H", "H", "H", "H"],
 "positions": [[1.69, -3.7, -0.79], [0.77, -2.81, -0.43], [-0.64, -3.2, -0.12], [1.11, -1.33, -0.32], [0.95, -0.86, 1.1], [0.13, 0.13, 1.46], [-0.7, 0.92, 0.5], [-0.39, 2.41, 0.65], [-1.31, 3.14, -0.13], [-1.04, 4.52, -0.08], [-0.52, 0.48, -0.91], [0.29, -0.52, -1.28], [2.71, -3.4, -1.02], [1.46, -4.75, -0.87], [-1.34, -2.67, -0.77], [-0.82, -4.48, -0.26], [-0.9, -2.92, 0.91], [2.17, -1.24, -0.59], [1.52, -1.38, 1.85], [0.07, 0.41, 2.51], [-1.76, 0.81, 0.78], [0.63, 2.61, 0.32], [-0.47, 2.71, 1.7], [-1.78, 5.02, -0.71], [-0.04, 4.75, -0.46], [-1.12, 4.91, 0.94], [-1.08, 1.02, -1.67], [0.38, -0.78, -2.33]],
 "forces": [[0.03, -0.02, 0.0], [0.0, -0.27, -0.04], [-0.42, -3.35, -0.38], [-0.01, 0.02, 0.02], [0.02, -0.02, 0.02], [-0.03, 0.03, 0.03], [-0.02, 0.0, 0.01], [0.0, 0.01, 0.01], [0.0, -0.01, -0.02], [0.03, 0.0, 0.02], [0.02, -0.03, 0.0], [-0.02, 0.03, -0.03], [0.01, 0.01, 0.0], [-0.01, 0.04, 0.0], [-0.04, -0.18, -0.05], [0.51, 3.93, 0.44], [-0.03, -0.19, 0.01], [-0.03, -0.02, 0.0], [0.0, 0.0, -0.01], [0.01, -0.01, -0.03], [0.01, 0.0, -0.01], [0.0, 0.0, -0.01], [0.01, 0.0, 0.0], [-0.01, 0.01, -0.01], [-0.02, -0.01, 0.0], [0.0, 0.0, 0.0], [0.0, 0.01, 0.0], [0.0, 0.0, 0.02]]}

CS(=O)(=O)CNC(=O)CCO

{"atoms": ["C", "S", "O", "O", "C", "N", "C", "O", "C", "C", "O", "H", "H", "H", "H", "H", "H", "H", "H", "H", "H", "H"],
 "positions": [[1.79, 1.36, 1.57], [1.12, -0.27, 1.75], [1.47, -0.76, 3.05], [1.49, -1.03, 0.58], [-0.69, -0.08, 1.72], [-1.26, -0.31, 0.44], [-1.1, 0.62, -0.56], [-0.7, 1.74, -0.32], [-1.39, 0.11, -1.94], [-0.22, -0.75, -2.44], [-0.06, -1.93, -1.68], [2.87, 1.22, 1.57], [1.43, 1.78, 0.64], [1.48, 1.95, 2.43], [-1.0, -0.76, 2.38], [-0.92, 0.93, 2.07], [-1.32, -1.27, 0.13], [-2.29, -0.5, -1.94], [-1.53, 0.97, -2.59], [0.7, -0.16, -2.44], [-0.42, -1.04, -3.47], [0.59, -1.76, -0.99]],
 "forces": [[0.0, -0.02, 0.03], [0.06, 0.09, -0.05], [-0.02, -0.01, 0.01], [0.0, -0.02, -0.01], [1.13, 2.47, -2.36], [0.0, 0.03, -0.05], [0.0, 0.03, -0.02], [-0.01, -0.03, -0.01], [0.04, 0.01, 0.02], [-0.01, 0.0, 0.02], [0.02, 0.02, 0.01], [0.01, 0.01, 0.0], [-0.01, 0.0, -0.01], [0.01, -0.01, -0.01], [-1.21, -2.57, 2.51], [0.04, 0.03, -0.04], [0.0, 0.0, 0.0], [-0.02, -0.02, 0.0], [0.0, 0.0, 0.0], [0.0, -0.01, 0.0], [-0.01, -0.01, -0.01], [-0.01, -0.01, -0.01]]}

C#CCC(O)(O)CC(N)=O

{"atoms": ["C", "C", "C", "C", "O", "O", "C", "C", "N", "O", "H", "H", "H", "H", "H", "H", "H", "H", "H"],
 "positions": [[-0.39, 3.51, -1.43], [-0.73, 2.37, -1.25], [-1.07, 0.96, -1.03], [-0.17, 0.34, 0.04], [1.19, 0.49, -0.3], [-0.47, 0.97, 1.25], [-0.39, -1.17, 0.12], [0.5, -1.77, 1.19], [1.26, -2.83, 0.82], [0.51, -1.33, 2.33], [-0.12, 4.52, -1.59], [-0.95, 0.41, -1.96], [-2.11, 0.88, -0.7], [1.4, 1.62, -0.33], [-0.11, 0.41, 1.95], [-1.43, -1.36, 0.4], [-0.2, -1.62, -0.85], [1.38, -3.04, -0.15], [1.93, -3.17, 1.48]],
 "forces": [[0.02, 0.03, 0.01], [0.0, -0.05, 0.01], [-0.05, 0.0, 0.0], [0.13, 0.34, 0.0], [1.05, 4.68, -0.16], [-0.05, -0.02, 0.03], [0.09, -0.05, -0.05], [-0.01, 0.01, 0.02], [0.02, 0.0, 0.05], [0.01, -0.02, -0.01], [0.0, 0.0, 0.0], [0.0, 0.01, 0.01], [0.0, 0.01, -0.02], [-1.16, -4.96, 0.15], [0.0, 0.02, -0.01], [-0.02, 0.02, 0.0], [-0.01, -0.01, 0.0], [0.01, -0.01, -0.03], [-0.02, 0.01, -0.02]]}

COCc1cccc(B(O)O)c1

{"atoms": ["C", "O", "C", "C", "C", "C", "C", "C", "B", "O", "O", "C", "H", "H", "H", "H", "H", "H", "H", "H", "H", "H", "H"],
 "positions": [[-2.15, -0.83, 2.34], [-1.94, 0.57, 2.43], [-1.66, 1.14, 1.17], [-0.33, 0.71, 0.6], [0.82, 0.74, 1.4], [2.05, 0.37, 0.88], [2.15, -0.03, -0.45], [1.02, -0.08, -1.27], [1.16, -0.56, -2.75], [0.1, -0.79, -3.59], [2.41, -0.76, -3.25], [-0.21, 0.29, -0.72], [-2.96, -1.06, 1.64], [-2.41, -1.17, 3.33], [-1.24, -1.35, 2.01], [-1.66, 2.22, 1.33], [-2.45, 0.91, 0.45], [0.73, 1.06, 2.43], [2.93, 0.4, 1.51], [3.11, -0.32, -0.85], [-0.83, -0.65, -3.13], [2.39, -1.06, -4.16], [-1.11, 0.27, -1.32]],
 "forces": [[0.01, -0.01, -0.03], [0.01, 0.02, 0.0], [0.0, -0.02, -0.01], [-0.01, 0.0, -0.01], [-0.02, 0.01, 0.01], [0.04, 0.0, 0.02], [-0.03, 0.0, -0.01], [0.04, 0.0, -0.01], [-0.14, 0.04, 0.1], [-3.2, 0.43, 1.4], [0.0, -0.01, -0.02], [0.03, 0.0, 0.04], [0.0, 0.0, 0.01], [-0.01, -0.01, 0.01], [-0.01, 0.0, 0.0], [-0.01, 0.01, 0.0], [0.01, 0.01, 0.0], [0.0, 0.0, -0.01], [-0.01, 0.0, -0.01], [0.0, 0.0, 0.0], [3.32, -0.46, -1.51], [0.0, 0.0, 0.0], [-0.01, 0.0, 0.0]]}

CC(=O)O[C@H](C=O)/C=C\C1CCC1

{"atoms": ["C", "C", "O", "O", "C", "C", "O", "C", "C", "C", "C", "C", "C", "H", "H", "H", "H", "H", "H", "H", "H", "H", "H", "H", "H", "H", "H"],
 "positions": [[-1.57, 1.27, -4.33], [-1.31, 1.34, -2.86], [-1.86, 2.08, -2.08], [-0.36, 0.45, -2.49], [0.05, 0.55, -1.14], [0.91, 1.8, -0.94], [1.25, 2.53, -1.83], [0.87, -0.66, -0.81], [0.95, -1.23, 0.39], [0.24, -0.82, 1.63], [1.09, -0.35, 2.85], [0.08, -1.07, 3.77], [-0.34, -1.92, 2.55], [-0.71, 1.69, -4.85], [-1.66, 0.32, -4.62], [-2.46, 1.84, -4.58], [-0.82, 0.65, -0.49], [1.21, 1.97, 0.11], [1.46, -1.03, -1.63], [1.61, -2.08, 0.5], [-0.53, -0.08, 1.43], [2.05, -0.86, 2.85], [1.24, 0.72, 2.97], [-0.72, -0.4, 4.08], [0.48, -1.59, 4.64], [0.26, -2.83, 2.48], [-1.39, -2.18, 2.44]],
 "forces": [[0.36, 3.45, 1.06], [0.0, 0.09, -0.04], [0.0, 0.01, 0.04], [0.0, -0.01, -0.01], [-0.02, 0.0, 0.02], [0.0, 0.02, -0.05], [-0.01, -0.02, 0.04], [0.01, -0.02, 0.0], [-0.02, 0.02, 0.0], [0.0, -0.02, 0.02], [-0.03, 0.01, 0.01], [0.01, -0.01, 0.01], [0.02, 0.03, 0.0], [-0.01, 0.07, 0.03], [-0.38, -3.64, -1.11], [0.03, 0.05, 0.02], [0.01, 0.01, -0.01], [0.01, 0.0, 0.01], [0.0, 0.0, 0.0], [0.01, 0.0, 0.0], [0.0, 0.0, 0.0], [0.01, 0.0, -0.01], [0.01, -0.01, 0.0], [0.0, 0.0, 0.0], [-0.01, 0.0, -0.01], [0.0, 0.0, -0.01], [-0.01, -0.01, 0.0]]}